# Calculated geometry (isolated molecules, Å, at the energy minimum)

20
C9H7FN2O
F 3.9930 -0.8799 3.2557
C 0.3559 -0.1133 0.1095
C 1.5691 -0.3958 0.8588
C -1.9999 0.4277 -1.3215
C 3.2302 -0.7594 2.1896
C -1.9474 0.6215 0.0627
H -2.8250 0.9771 0.5860
H -0.7668 0.5134 1.8339
C -0.7855 0.3548 0.7644
H -3.8187 1.2917 -1.5970
C 0.3028 -0.3066 -1.2727
N -3.1822 0.6379 -2.0191
N 3.7172 -1.0344 1.0162
H 1.1773 -0.6662 -1.7946
H -0.8861 -0.1996 -3.0480
O 2.6468 -0.7997 0.1538
H -3.0731 0.7965 -3.0059
C -0.8587 -0.0412 -1.9779
C 1.8819 -0.3479 2.1842
H 1.2690 -0.0767 3.0219

Structure: Nc1ccc(-c2cc(F)no2)cc1

18
C4H9N3O2
H 1.4323 1.7998 2.4678
H 0.1427 -0.0434 -2.0256
H -2.7435 0.4367 -0.3911
C 1.8036 0.3793 1.0506
N -0.7198 -0.0237 -0.1549
H 2.0808 1.1351 -0.9428
C 0.2762 0.0491 -0.9414
H 2.2597 -0.6036 -0.8167
H 1.3978 -0.5202 1.5238
H 2.8640 0.4306 1.2956
O -3.6705 -1.7321 -0.1282
C -1.9930 -0.2481 -0.7687
O -1.6796 -2.5360 -0.4535
H -1.9753 -0.2444 -1.8630
N 1.1711 1.6133 1.5097
H 0.1674 1.4877 1.4966
N -2.4863 -1.6261 -0.4024
C 1.6723 0.2461 -0.4556

Structure: NCC/C=N/C[N+](=O)[O-]

23
C12H10O
O 4.1289 1.6508 -1.4023
H -2.5783 -3.2130 0.8035
H 2.8055 -0.3931 -2.5098
H -0.3854 -2.3846 0.0508
H -1.6700 1.6391 0.7331
C -3.0936 0.1075 1.2016
H -4.3210 -1.6202 1.5511
C 2.2941 1.7445 0.0700
H -3.8498 0.8106 1.5212
C -1.8603 0.5748 0.7649
C -2.3828 -2.1499 0.7901
H 4.4534 1.1457 -2.1503
H 0.5938 1.7261 1.3585
C -0.8694 -0.3125 0.3357
C 2.9231 1.1438 -1.0150
C 1.0910 -0.4013 -1.2155
H 2.7798 2.5710 0.5678
C -1.1486 -1.6817 0.3564
C -3.3606 -1.2571 1.2143
H 0.6222 -1.2242 -1.7374
C 0.4408 0.1873 -0.1307
C 1.0661 1.2669 0.5009
C 2.3210 0.0695 -1.6589

Structure: Oc1ccc(-c2ccccc2)cc1

21
C6H9F2NO2S
O 0.2519 -1.1161 -1.3028
F 0.2089 -2.9291 -4.3218
F 0.4984 -3.7059 -2.2979
H -1.1822 1.3994 1.2020
H -1.2881 2.9453 2.8405
N -0.2908 1.0402 1.5002
H -1.2999 -1.8915 -2.4420
S -1.7588 0.5683 -1.0902
C 0.4018 1.6129 2.5179
C -0.3173 2.7045 3.2674
H 1.3616 0.3204 0.4633
H 0.3843 -0.9260 1.2005
H 1.6682 -2.3204 -3.1053
C 0.3309 0.0369 0.6860
H -0.2933 -0.6710 -3.2516
O 1.5299 1.2523 2.8071
C -0.2861 -1.5122 -2.5603
H -0.4481 2.3869 4.2993
C 0.6175 -2.6031 -3.0714
H 0.3101 3.5921 3.2686
C -0.3989 -0.1839 -0.6096

Structure: CC(=O)NCC(=S)OCC(F)F

46
C13H22F2N4O3SSi
H 2.2262 -0.8988 -4.3180
Si 0.7936 0.8785 2.9016
C -0.8718 0.4527 3.6394
O 2.8190 -0.4222 -0.3873
C -0.8544 -1.0389 0.5946
H 1.6628 0.3740 -2.4071
F -3.2663 1.5858 -1.8407
N 1.9547 -1.2846 -0.4094
H -0.7583 0.4129 4.7248
C -2.8232 -0.8471 -3.6075
H -3.6971 -0.2570 -3.3371
C -1.4720 0.0540 -1.6106
H 1.6439 1.9473 4.9308
H -2.2313 -0.2484 -4.3005
H -1.6134 -0.4764 1.1317
F -3.5586 -0.0909 -0.4778
C 1.5111 2.2768 3.8980
H 2.2116 -0.7373 4.0424
C -2.0030 -1.1600 -2.3879
C -2.6307 0.7893 -0.9411
H -1.2652 -0.5084 3.3162
H 2.4773 2.5920 3.5075
C 0.6430 1.5605 1.1188
H 2.8969 -0.3439 2.4652
O 1.9750 -2.3226 0.2332
C 0.7511 -1.0567 -1.3438
C 0.2354 1.1080 -0.1289
H -1.0897 0.7352 -2.3709
H -2.3126 1.4160 -0.1095
H 0.3670 -2.0590 -1.4977
N 1.1003 2.8680 1.0662
H 1.5797 -1.5003 2.5897
N 1.1605 -0.4899 -2.5729
H 1.3855 -2.2818 -3.6167
H -3.1278 -1.7751 -4.0800
H -0.0550 -1.2807 1.2878
H 2.8976 -1.7028 -2.8905
H -1.2929 -1.9676 0.2409
S 0.4648 2.3867 -1.2408
H 0.8564 3.1472 3.8945
H -1.6136 1.2220 3.4191
N 1.0744 3.4316 -0.0844
C -0.3288 -0.2288 -0.5906
C 1.9678 -0.5665 2.9913
O -1.7615 -2.2982 -2.0567
C 1.9717 -1.3944 -3.3852

Structure: CN[C@@H]([N+](=O)[O-])[C@@](C)(c1snnc1[Si](C)(C)C)[C@@H](C(C)=O)C(F)F